Computed conformers of N#C[C@@](N)(CCCO)c1ccc(Cl)cc1 (isolated molecules, atoms numbered as in the SMILES, hydrogens last, ±0.1 kcal/mol)

conformer: shape | energy above the lowest (kcal/mol)
1: C2-C3-N4-H16 -60°; C2-C3-C5-C6 61°; C3-C5-C6-C7 -178°; C5-C6-C7-O8 -61°; C6-C7-O8-H24 -178° | 0.00
2: C2-C3-N4-H16 -59°; C2-C3-C5-C6 61°; C3-C5-C6-C7 -175°; C5-C6-C7-O8 61°; C6-C7-O8-H24 66° | 0.00
3: C2-C3-N4-H16 -61°; C2-C3-C5-C6 60°; C3-C5-C6-C7 -178°; C5-C6-C7-O8 -177°; C6-C7-O8-H24 -63° | 0.83
4: C2-C3-N4-H16 57°; C2-C3-C5-C6 -50°; C3-C5-C6-C7 -75°; C5-C6-C7-O8 81°; C6-C7-O8-H24 175°; hydrogen bond N4-H···O8 1.95 Å | 0.89
5: C2-C3-N4-H16 57°; C2-C3-C5-C6 -62°; C3-C5-C6-C7 174°; C5-C6-C7-O8 177°; C6-C7-O8-H24 178° | 1.21